## Bonds broken and formed (computed, gas phase, 298.15 K, bond dissociation enthalpies in kcal/mol, from a machine-learned potential, ±0.5 kcal/mol)

CC(=O)C1CCCC(O)N1 + S → CC(=O)C1CCCC(S)N1 + O: ΔH -3.0 kcal/mol
  broken: C-O in CC(=O)C1CCCC(O)N1 93.4, S-H in S 90.9
  formed: C-S in CC(=O)C1CCCC(S)N1 68.7, O-H in O 118.6